Computed geometry (isolated molecules, Å, at the energy minimum):

CC(C)N(O)C(=O)O, C4H9NO3

Rotational constants (GHz): 3.241, 1.553, 1.327

17
C4H9NO3
C 1.4677 -0.4493 -1.1456
H -1.9050 -0.8038 -0.1107
O 0.4947 -1.7149 0.4970
O 1.5844 0.7679 -1.7090
N 0.7944 -0.4227 0.0289
H 0.1109 1.4864 -0.0240
O 1.9533 -1.4630 -1.6123
H -1.3933 0.1831 -1.4891
H 0.9794 -2.2732 -0.1358
C -0.4748 0.5948 1.8337
H -2.3282 0.9105 -0.1795
C -0.2722 0.5318 0.3301
H -1.2094 1.3625 2.0702
H -0.8380 -0.3593 2.2092
C -1.5538 0.1811 -0.4116
H 2.1314 0.6338 -2.4902
H 0.4585 0.8344 2.3388

C#CC[C@H]1NC(=O)[C@@H]1c1ccc(Cl)cc1, C12H10ClNO

Rotational constants (GHz): 0.870, 0.305, 0.234

25
C12H10ClNO
H 0.4410 2.3907 -1.5576
C -1.0846 1.7451 1.9349
C -1.6843 -3.0980 1.1023
H 1.3170 -1.2251 0.6161
H -2.5215 -3.2028 1.7470
H -1.5113 1.5769 2.9125
H -0.1927 4.3010 -0.1070
H 0.1016 -2.9903 -1.5623
C 0.0106 2.2110 -0.5822
C 0.4064 -2.8235 -0.5277
C 1.4010 -0.0635 -1.9539
C -0.1780 0.9005 -0.1451
N 2.0377 -1.1405 -1.4013
C -0.7312 0.6798 1.1167
C -0.3414 3.2852 0.2276
C 1.0026 -1.4281 -0.4079
H -0.8926 -0.3327 1.4633
C 0.1827 -0.2599 -1.0279
C -0.7386 -2.9971 0.3624
H 2.9830 -1.4697 -1.5075
H -0.6878 -0.6250 -1.5765
H 1.1686 -3.5680 -0.2906
O 1.7149 0.7168 -2.8127
Cl -1.3183 4.3754 2.4970
C -0.8846 3.0417 1.4804

O=[N+]([O-])c1ccc(C[P@H][SiH3])cc1, C7H10NO2PSi

Rotational constants (GHz): 1.573, 0.345, 0.325

22
C7H10NO2PSi
C -1.7507 1.0575 0.0012
N -1.9998 1.8731 -2.3040
H -0.2335 -2.0940 2.2833
C -0.9480 0.5839 1.0262
P 1.1727 -2.0043 2.1532
C 0.2049 1.2443 -1.4224
H -2.8148 1.1819 0.1229
H 0.0540 -2.1883 -0.7946
O -1.4540 2.1421 -3.3641
H 2.0583 0.6595 -0.5307
C 0.9925 0.7696 -0.3821
C 1.2757 -0.1451 1.9411
H -1.3960 0.3258 1.9768
O -3.1976 1.9867 -2.0881
H 0.6262 1.5092 -2.3790
H 1.0051 0.2809 2.9078
Si 1.1866 -2.6863 0.0097
H 1.1647 -4.1611 0.0287
C 0.4294 0.4269 0.8482
C -1.1569 1.3768 -1.2117
H 2.4534 -2.2231 -0.5937
H 2.3279 0.0841 1.7713

c1nscc1CCC[C@H]1NCN[C@H]2CCCCC[C@H]12, C15H25N3S

Rotational constants (GHz): 0.553, 0.167, 0.136

44
C15H25N3S
N 0.0831 -0.9073 -3.1914
C 0.2799 -2.1334 -2.4477
N -0.3556 -2.1874 -1.1447
C -0.0314 1.4800 -3.2832
H -0.8931 -0.8299 -3.4579
C -0.6974 -1.3081 4.0632
H 0.5829 -2.5250 1.9605
C 0.4628 -1.3678 4.7950
H -2.2794 -2.2214 2.9790
H -1.7737 -0.9821 0.7816
C -1.2097 -2.3745 3.1402
H 2.2862 2.1413 -1.1684
H -2.2403 0.2654 3.8207
C 0.4703 0.2981 -2.4494
H -0.4173 3.5058 -1.3663
H 1.0571 4.3879 -1.7072
N -0.6969 0.7982 5.0877
H -0.4173 -0.2481 1.6129
H -1.1031 1.5996 -3.0851
H 0.0642 1.1837 -4.3296
C -0.4883 -2.3856 1.7894
H -1.1001 -3.3494 3.6164
H 1.7132 2.7181 -3.4020
H -0.0732 -2.9681 -3.0508
H 1.1261 -1.2176 -0.1065
C 0.5815 1.3752 -0.0775
C -1.3091 -0.0441 4.2769
H 1.3539 -2.2594 -2.2912
H -0.8243 -3.2396 1.2028
H 1.5666 0.3034 -2.4227
C 0.0595 -1.0608 -0.3181
C 1.3801 2.5232 -0.6902
C 0.6212 3.3874 -1.6919
H -1.3640 -2.1611 -1.2634
H 1.2573 0.8518 0.6060
C -0.7048 -1.1026 0.9996
S 0.6761 0.0873 5.6429
H 1.7205 3.1435 0.1412
H 1.1645 -2.1839 4.8619
C -0.0694 0.3195 -1.0028
H -1.1446 0.5282 -1.0874
H -0.1949 1.8094 0.5561
C 0.6660 2.8195 -3.1020
H 0.2145 3.5311 -3.7964